# Conformers, calculated (isolated molecules, atoms numbered as in the SMILES, hydrogens last, from a machine-learned potential, ±0.004 eV)

## C(=N/[C@@H]1CCC[C@@H]2SC[C@@H]21)/c1cccc2ccc3c(c12)CCNC3

{"conformer": "1", "shape": "C1-N2-C3-C4 -145°; N2-C1-C11-C12 -103°; N2 on C3 equatorial; S8 on C7 axial; C9 on C10 axial", "relative_energy_ev": 0.000}
{"conformer": "2", "shape": "C1-N2-C3-C4 -122°; N2-C1-C11-C12 65°; N2 on C3 equatorial; S8 on C7 axial; C9 on C10 axial", "relative_energy_ev": 0.003}
{"conformer": "3", "shape": "C1-N2-C3-C4 -141°; N2-C1-C11-C12 74°; N2 on C3 equatorial; S8 on C7 axial; C9 on C10 axial", "relative_energy_ev": 0.006}
{"conformer": "4", "shape": "C1-N2-C3-C4 -138°; N2-C1-C11-C12 76°; N2 on C3 equatorial; S8 on C7 axial; C9 on C10 axial", "relative_energy_ev": 0.006}
{"conformer": "5", "shape": "C1-N2-C3-C4 -119°; N2-C1-C11-C12 -64°; N2 on C3 equatorial; S8 on C7 axial; C9 on C10 axial", "relative_energy_ev": 0.019}

## C(=N/[C@@H]1CCC[C@@H]2SC[C@H]21)/c1cccc2ccc3c(c12)CCNC3

{"conformer": "1", "shape": "C1-N2-C3-C4 -114°; N2-C1-C11-C12 91°; N2 on C3 equatorial; S8 on C7 equatorial; C9 on C10 equatorial", "relative_energy_ev": 0.000}
{"conformer": "2", "shape": "C1-N2-C3-C4 -144°; N2-C1-C11-C12 -106°; N2 on C3 equatorial; S8 on C7 equatorial; C9 on C10 equatorial", "relative_energy_ev": 0.093}